Bond lengths and angles (calculated, gas phase, atoms numbered as in the SMILES, hydrogens last):

C[P@](C/C=N/O)c1nc(C(C)(F)F)ns1:

bond: length (Å)
C1-P2: 1.832
P2-C3: 1.856
C3-C4: 1.486
C4=N5: 1.275
N5-O6: 1.402
P2-C7: 1.819
C7:N8: 1.316
N8:C9: 1.363
C9-C10: 1.512
C10-C11: 1.502
C10-F12: 1.367
C10-F13: 1.352
C9:N14: 1.310
N14:S15: 1.644
S15:C7: 1.717

angle: value (degrees)
C1-P2-C3: 102.0
C1-P2-C7: 99.7
C3-P2-C7: 98.1
P2-C3-C4: 114.7
C3-C4-N5: 119.1
C4-N5-O6: 110.6
P2-C7-N8: 122.6
P2-C7-S15: 126.5
N8-C7-S15: 110.8
C7-N8-C9: 108.7
N8-C9-C10: 118.3
N8-C9-N14: 120.1
C10-C9-N14: 121.6
C9-C10-C11: 114.0

C[P@](C/C=N\O)c1nc(C(C)(F)F)ns1:

bond: length (Å)
C1-P2: 1.832
P2-C3: 1.855
C3-C4: 1.488
C4=N5: 1.278
N5-O6: 1.407
P2-C7: 1.821
C7:N8: 1.316
N8:C9: 1.364
C9-C10: 1.511
C10-C11: 1.502
C10-F12: 1.352
C10-F13: 1.368
C9:N14: 1.310
N14:S15: 1.645
S15:C7: 1.717

angle: value (degrees)
C1-P2-C3: 103.0
C1-P2-C7: 99.1
C3-P2-C7: 97.8
P2-C3-C4: 114.0
C3-C4-N5: 126.7
C4-N5-O6: 111.3
P2-C7-N8: 123.0
P2-C7-S15: 126.1
N8-C7-S15: 110.8
C7-N8-C9: 108.7
N8-C9-C10: 118.2
N8-C9-N14: 120.2
C10-C9-N14: 121.7
C9-C10-C11: 114.0

C=C/C=C/OCC(=C)N:

bond: length (Å)
C1=C2: 1.338
C2-C3: 1.451
C3=C4: 1.342
C4-O5: 1.352
O5-C6: 1.425
C6-C7: 1.495
C7=C8: 1.337
C7-N9: 1.393

angle: value (degrees)
C1-C2-C3: 124.2
C2-C3-C4: 120.8
C3-C4-O5: 127.8
C4-O5-C6: 116.0
O5-C6-C7: 107.9
C6-C7-C8: 121.3
C6-C7-N9: 113.4
C8-C7-N9: 125.0

C=C/C=C\OCC(=C)N:

bond: length (Å)
C1=C2: 1.339
C2-C3: 1.450
C3=C4: 1.339
C4-O5: 1.362
O5-C6: 1.428
C6-C7: 1.500
C7=C8: 1.338
C7-N9: 1.391

angle: value (degrees)
C1-C2-C3: 123.7
C2-C3-C4: 124.1
C3-C4-O5: 121.6
C4-O5-C6: 114.1
O5-C6-C7: 111.8
C6-C7-C8: 121.5
C6-C7-N9: 113.2
C8-C7-N9: 125.2

CP(C)[C@H]1CC[C@H](OC[C@H]2NCCC[C@@H]2S)CO1:

bond: length (Å)
C1-P2: 1.838
P2-C3: 1.835
P2-C4: 1.873
C4-C5: 1.525
C5-C6: 1.525
C6-C7: 1.519
C7-O8: 1.424
O8-C9: 1.412
C9-C10: 1.529
C10-N11: 1.461
N11-C12: 1.457
C12-C13: 1.517
C13-C14: 1.523
C14-C15: 1.528
C15-S16: 1.820
C7-C17: 1.519
C17-O18: 1.417
O18-C4: 1.429
C15-C10: 1.530

angle: value (degrees)
C1-P2-C3: 99.2
C1-P2-C4: 98.2
C3-P2-C4: 96.9
P2-C4-C5: 114.0
P2-C4-O18: 110.0
C5-C4-O18: 111.3
C4-C5-C6: 111.4
C5-C6-C7: 109.7
C6-C7-O8: 105.8
C6-C7-C17: 108.9
O8-C7-C17: 114.1
C7-O8-C9: 116.9
O8-C9-C10: 116.5
C9-C10-N11: 105.5

C[C@H]1CCO[C@@H](C(=O)Nc2ccc3cnccc3c2)C1:

bond: length (Å)
C1-C2: 1.520
C2-C3: 1.526
C3-C4: 1.516
C4-O5: 1.423
O5-C6: 1.418
C6-C7: 1.521
C7=O8: 1.217
C7-N9: 1.359
N9-C10: 1.399
C10:C11: 1.421
C11:C12: 1.365
C12:C13: 1.415
C13:C14: 1.415
C14:N15: 1.313
N15:C16: 1.361
C16:C17: 1.370
C17:C18: 1.415
C18:C19: 1.415
C6-C20: 1.522
C20-C2: 1.525
C19:C10: 1.376
C18:C13: 1.412

angle: value (degrees)
C1-C2-C3: 111.8
C1-C2-C20: 111.4
C3-C2-C20: 109.0
C2-C3-C4: 110.8
C3-C4-O5: 111.3
C4-O5-C6: 111.7
O5-C6-C7: 109.7
O5-C6-C20: 111.3
C7-C6-C20: 110.5
C6-C7-O8: 120.1
C6-C7-N9: 114.2
O8-C7-N9: 125.7
C7-N9-C10: 128.2
N9-C10-C11: 115.8